Bonds broken and formed (computed, gas phase, 298.15 K, bond dissociation enthalpies in kJ/mol, from a machine-learned potential, ±3 kJ/mol)

O=C(OC1CC1)C1CCCc2nncnc2C1 + CCl -> C + O=C(OC1CC1)C1CCC(Cl)c2nncnc2C1
Broken: H-C in O=C(OC1CC1)C1CCCc2nncnc2C1 384, C-Cl in CCl 350
Formed: H-C in C 438, C-Cl in O=C(OC1CC1)C1CCC(Cl)c2nncnc2C1 313
ΔH = 734 - 751 = -17 kJ/mol